## Calculated geometry (gas phase, Å, at the energy minimum)

13
C5H3ClN2O2
C 0.449 0.607 -0.089
O 1.833 2.412 0.246
H 0.940 0.971 1.969
N 1.246 1.735 -0.583
N -0.313 -0.666 1.764
O 1.267 1.920 -1.790
H -0.197 0.028 -2.056
H -1.556 -2.252 1.324
C -0.973 -1.224 -0.469
C -0.239 -0.177 -0.998
Cl -1.874 -2.267 -1.500
C -0.983 -1.434 0.908
C 0.399 0.349 1.273
SMILES: O=[N+]([O-])c1cncc(Cl)c1

15
C5H3N3O4
O -2.066 -1.684 -2.214
N 0.805 1.557 1.883
C 1.736 -0.022 0.229
N 1.631 -0.896 -0.773
O -0.200 2.069 2.346
H -1.520 0.836 0.720
O -3.011 -0.324 -0.810
H 2.723 0.189 0.611
H 0.330 -1.865 -2.058
C 0.626 0.608 0.778
C -0.647 0.356 0.306
N -2.040 -0.879 -1.297
C -0.726 -0.551 -0.732
O 1.947 1.763 2.259
C 0.412 -1.157 -1.247
SMILES: O=[N+]([O-])c1cncc([N+](=O)[O-])c1

25
C12H11NO
H -2.700 0.140 0.069
H 0.696 -1.390 -4.292
C -1.886 -0.081 -0.610
H 1.546 -2.833 -2.641
H -1.321 2.717 3.542
O 2.060 -2.055 -2.866
C 1.089 0.363 3.209
H 1.906 -0.090 3.754
C 1.163 -1.069 -3.358
C 0.800 -0.067 1.920
C -0.562 0.041 -0.170
H 1.785 -0.202 -3.579
H -1.822 1.967 1.251
N -2.236 -0.481 -1.830
H 1.484 -0.206 -0.795
H 0.550 1.697 4.803
C -0.256 0.498 1.201
H -1.554 -1.108 -3.668
C -1.249 -0.785 -2.679
C -1.017 1.503 1.804
C 0.326 1.363 3.800
C 0.441 -0.287 -1.075
C -0.728 1.932 3.093
C 0.101 -0.708 -2.358
H 1.386 -0.859 1.473
SMILES: OCc1cncc(-c2ccccc2)c1

16
C6H7NO2
O -0.173 -0.404 -2.985
C 0.197 0.042 0.632
H 0.384 0.350 -3.186
H 0.533 0.637 2.654
C -0.605 -1.025 1.011
C -1.045 -1.600 -1.153
C 0.865 0.921 1.652
C -0.265 -0.546 -1.635
H -1.542 -2.257 -1.855
N -1.216 -1.839 0.141
H -0.767 -1.239 2.060
H 1.946 0.792 1.613
H 0.974 1.121 -1.062
O 0.647 2.303 1.409
C 0.367 0.287 -0.730
H -0.300 2.458 1.435
SMILES: OCc1cncc(O)c1

16
C6H7NOS
N 1.357 1.418 -0.755
H -0.031 -2.037 -2.026
H 1.282 2.809 0.754
C 0.873 1.871 0.396
C -0.107 1.203 1.137
H -1.659 -1.637 -1.486
O -0.671 -2.816 -0.204
C -0.111 -0.476 -0.571
H -1.361 -0.552 1.173
C -0.606 0.007 0.636
C 0.871 0.263 -1.220
H 1.288 -0.087 -2.156
C -0.629 -1.763 -1.153
H 0.219 -2.952 0.128
H 0.014 2.930 2.683
S -0.728 1.818 2.664
SMILES: OCc1cncc(S)c1